**Isomers, computed (isolated molecules, 298.15 K)**

C4H8N4O2 (±1.9 kJ/mol)

| isomer | ΔH relative to the lowest isomer listed (kJ/mol) |
| --- | --- |
| CC[C@@H](O)Oc1nn[nH]n1 | 16 |
| [N-]=[N+]=NC[C@@H](O)CC(N)=O | 0 |
| CN(CCO)c1nnno1 | 116 |
| NNCCOc1cnon1 | 263 |

C9H11NO (±0.9 kJ/mol)

| isomer | ΔH relative to the lowest isomer listed (kJ/mol) |
| --- | --- |
| C=CCN/C=C\c1ccco1 | 0 |
| C=CCN/C=C/c1ccco1 | 6 |

C9H16N2O3 (±1 kJ/mol)

| isomer | ΔH relative to the lowest isomer listed (kJ/mol) |
| --- | --- |
| CN[C@@H]1CCC[C@]2([N+](=O)[O-])CCO[C@H]12 | 2 |
| CN[C@@H]1CCC[C@@]2([N+](=O)[O-])CCO[C@H]12 | 23 |
| CN[C@@H]1CCC[C@]2([N+](=O)[O-])CCO[C@@H]12 | 21 |
| CN[C@@H]1CCC[C@@]2([N+](=O)[O-])CCO[C@@H]12 | 0 |